## Electron affinities of radicals (computed, isolated molecules, 298.15 K, ±3 kJ/mol)

{"radical": "[CH2]C(=O)Nc1cccc(C(=O)COC(C)=O)c1", "anion": "[CH2-]C(=O)Nc1cccc(C(=O)COC(C)=O)c1", "electron_affinity_kj_per_mol": 219}
{"radical": "CC(=O)[N]c1cccc(C(=O)COC(C)=O)c1", "anion": "CC(=O)[N-]c1cccc(C(=O)COC(C)=O)c1", "electron_affinity_kj_per_mol": 299}
{"radical": "CC(=O)Nc1cccc(C(=O)[CH]OC(C)=O)c1", "anion": "CC(=O)Nc1cccc(C(=O)[CH-]OC(C)=O)c1", "electron_affinity_kj_per_mol": 221}
{"radical": "[CH2]C(=O)OCC(=O)c1cccc(NC(C)=O)c1", "anion": "[CH2-]C(=O)OCC(=O)c1cccc(NC(C)=O)c1", "electron_affinity_kj_per_mol": 219}